Geometry, calculated (isolated molecules, Å, at the energy minimum)

**O=C(NCO)NC1CCC1, C6H12N2O2**

Rotational constants (GHz): 4.438, 0.560, 0.544

22
C6H12N2O2
H -0.74 1.54 -2.11
H -0.65 4.05 -0.56
C -0.36 1.89 -1.16
C 0.31 -1.20 0.01
H 0.17 2.62 1.31
H -1.54 2.36 1.69
C 1.31 -3.37 -0.02
O -0.52 -1.58 -0.80
H -2.13 3.08 -0.66
H 1.16 0.40 0.92
C -0.80 2.33 0.90
N 0.29 0.05 0.56
H -0.57 -3.68 0.02
H 2.19 -3.88 0.36
H 1.64 -1.86 1.39
H -1.62 0.53 -0.02
C -0.66 1.03 0.09
H 0.71 2.07 -1.24
O 0.19 -4.08 0.45
N 1.36 -2.00 0.43
H 1.33 -3.36 -1.11
C -1.07 3.06 -0.44

**O=C(NCO)N[N+](=O)[O-], C2H5N3O4**

Rotational constants (GHz): 4.056, 0.917, 0.783

14
C2H5N3O4
O 0.56 -3.23 1.56
H 0.88 2.13 -1.38
N 0.73 -1.55 0.18
H -1.26 1.51 -1.47
O 0.71 -0.24 -1.64
O 0.34 2.55 -0.71
N 0.26 -2.07 1.36
C 0.31 -0.38 -0.50
O -0.37 -1.35 2.11
H 1.18 -2.25 -0.39
C -0.78 1.74 -0.52
H -1.47 2.29 0.12
H -0.63 0.36 1.14
N -0.47 0.49 0.15

**O=C(NCc1ccccc1)NC1CCC1, C12H16N2O**

Rotational constants (GHz): 1.661, 0.237, 0.228

31
C12H16N2O
C 3.30 1.98 1.03
H 0.14 2.20 -1.52
C -0.16 2.32 -0.49
O 0.27 -0.21 -1.53
H -2.90 -2.35 -1.88
H -0.82 3.19 -0.43
H -1.21 -4.90 -1.65
C 1.01 3.50 1.40
H 2.08 4.45 3.00
C -0.56 -0.08 -0.65
H -2.11 -0.95 0.33
C 3.26 2.94 2.04
C -1.69 -3.64 0.08
H -1.05 -4.18 0.77
H 0.12 4.10 1.54
C 2.12 3.70 2.23
C -2.02 -4.26 -1.30
C -1.09 -2.45 -0.68
H -0.03 -2.61 -0.89
H -2.96 -4.80 -1.39
H -2.61 -3.34 0.59
H -1.49 -2.72 -2.89
H 2.22 1.03 -0.57
C 1.04 2.54 0.39
N -0.94 1.14 -0.13
N -1.22 -1.15 -0.08
C -1.93 -2.85 -1.91
H 4.19 1.39 0.88
H -1.29 1.12 0.81
H 4.13 3.09 2.67
C 2.20 1.78 0.21